Isomers (calculated, gas phase, 298.15 K)

**C5H8N2O3 (±0.2 kcal/mol)**

isomer: ΔH relative to the lowest isomer listed (kcal/mol)
NC(=O)/C=C/OCC(N)=O: 0.0
NC(=O)/C=C\OCC(N)=O: 0.2

**C13H13N (±0.6 kcal/mol)**

C=C[C@@H]1C=C[C@H](c2ccncc2)C=C1: 12.0
Nc1ccc([C@@H]2[C@H]3C=CC=C[C@H]32)cc1: 3.7
Nc1ccc(C2C=CC=CC=C2)cc1: 0.0

**C11H15NO (±0.6 kcal/mol)**

CO/C(C)=N/CCc1ccccc1: 23.3
CO/C(C)=N/Cc1ccc(C)cc1: 23.8
CCC(=O)NCCc1ccccc1: 0.5
C/N=C(\CCc1ccccc1)OC: 26.6
CCNC(=O)CCc1ccccc1: 0.0
CCCC(=O)NCc1ccccc1: 1.7
CC(=O)C[C@H](N)Cc1ccccc1: 10.6
CCCNC(=O)Cc1ccccc1: 0.8

**C9H10O2 (±0.2 kcal/mol)**

O/C=C\c1cccc(CO)c1: 0.0
O/C=C/c1cccc(CO)c1: 0.5

**C5H5N3O2S (±0.5 kcal/mol)**

CSc1nccnc1[N+](=O)[O-]: 61.4
N#Cc1cc(S(N)(=O)=O)c[nH]1: 0.0
O=C(C/C=N\O)c1ncsn1: 30.6

**C14H15NO2 (±0.3 kcal/mol)**

COC(=O)/C=C/C=C/C=C/c1ccc(N)cc1: 0.0
COC(=O)/C=C/C=C\C=C/c1ccc(N)cc1: 4.3
COC(=O)/C=C/C=C/C=C\c1ccc(N)cc1: 2.6
COC(=O)/C=C/C=C\C=C\c1ccc(N)cc1: 1.4

**C14H10N2O (±0.3 kcal/mol)**

C(=N/c1ccc2ccccc2c1)/c1ncco1: 3.8
C(=N\c1ccc2ccccc2c1)/c1ncco1: 0.0

**C12H11F3O (±0.3 kcal/mol)**

C=C(/C=C/OC(F)(F)F)c1ccc(C)cc1: 0.0
C=C(/C=C\OC(F)(F)F)c1ccc(C)cc1: 1.5